Calculated isomers of C14H19FN2O3S (gas phase, 298.15 K, from a machine-learned potential, ±0.3 kcal/mol)

isomer,ΔH relative to the lowest isomer listed (kcal/mol)
NS(=O)(=O)[C@@]1(F)C[C@@H]2CC[C@@H](Oc3ccccn3)C[C@H]2C1,0.2
NS(=O)(=O)[C@@]1(F)C[C@H]2CC[C@@H](Oc3ccccn3)C[C@@H]2C1,0.0
NS(=O)(=O)[C@@]1(F)C[C@H]2CC[C@@H](Oc3ccccn3)C[C@H]2C1,0.4
NS(=O)(=O)[C@@]1(F)C[C@@H]2CC[C@H](Oc3ccccn3)C[C@H]2C1,0.0